**Effects of one substituent (calculated, gas phase, 298.15 K, ±0.02 eV)**

Bond dissociation enthalpy

substituent: molecule, product, bond dissociation enthalpy (eV)
phenyl: CC(=O)CC(O)Cc1ccccc1, CC(=O)CC(O)[CH]c1ccccc1 + [H], 3.900
ethynyl: C#CCC(O)CC(C)=O, C#C[CH]C(O)CC(C)=O + [H], 3.930
formyl: CC(=O)CC(O)CC=O, CC(=O)CC(O)[CH]C=O + [H], 4.011
dimethylamino: CC(=O)CC(O)CN(C)C, CC(=O)CC(O)[CH]N(C)C + [H], 4.083
cyano: CC(=O)CC(O)CC#N, CC(=O)CC(O)[CH]C#N + [H], 4.090
methoxycarbonyl: COC(=O)CC(O)CC(C)=O, COC(=O)[CH]C(O)CC(C)=O + [H], 4.133
nitro: CC(=O)CC(O)C[N+](=O)[O-], CC(=O)CC(O)[CH][N+](=O)[O-] + [H], 4.234
cyclopropyl: CC(=O)CC(O)CC1CC1, CC(=O)CC(O)[CH]C1CC1 + [H], 4.266
tert-butyl: CC(=O)CC(O)CC(C)(C)C, CC(=O)CC(O)[CH]C(C)(C)C + [H], 4.312
benzyl: CC(=O)CC(O)CCc1ccccc1, CC(=O)CC(O)[CH]Cc1ccccc1 + [H], 4.330
methyl: CCC(O)CC(C)=O, C[CH]C(O)CC(C)=O + [H], 4.337
hydroxymethyl: CC(=O)CC(O)CCO, CC(=O)CC(O)[CH]CO + [H], 4.387

substituent: molecule | product | bond dissociation enthalpy (eV)
carbamoyl: NC(=O)c1cccc([N+](=O)[O-])c1 | NC(=O)c1[c]ccc([N+](=O)[O-])c1 + [H] | 4.872
cyclopropyl: O=[N+]([O-])c1cccc(C2CC2)c1 | O=[N+]([O-])c1cc[c]c(C2CC2)c1 + [H] | 4.894
ethyl: CCc1cccc([N+](=O)[O-])c1 | CCc1[c]ccc([N+](=O)[O-])c1 + [H] | 4.907
methylthio: CSc1cccc([N+](=O)[O-])c1 | CSc1[c]ccc([N+](=O)[O-])c1 + [H] | 4.913
H: nitrobenzene, O=[N+]([O-])c1ccccc1 | O=[N+]([O-])c1cc[c]cc1 + [H] | 4.916
benzyl: O=[N+]([O-])c1cccc(Cc2ccccc2)c1 | O=[N+]([O-])c1cc[c]c(Cc2ccccc2)c1 + [H] | 4.916
mercapto: O=[N+]([O-])c1cccc(S)c1 | O=[N+]([O-])c1cc[c]c(S)c1 + [H] | 4.925
acetoxy: CC(=O)Oc1cccc([N+](=O)[O-])c1 | CC(=O)Oc1[c]ccc([N+](=O)[O-])c1 + [H] | 4.945
bromo: O=[N+]([O-])c1cccc(Br)c1 | O=[N+]([O-])c1cc[c]c(Br)c1 + [H] | 4.972
methylsulfonyl: CS(=O)(=O)c1cccc([N+](=O)[O-])c1 | CS(=O)(=O)c1[c]ccc([N+](=O)[O-])c1 + [H] | 4.995
cyano: N#Cc1cccc([N+](=O)[O-])c1 | N#Cc1[c]ccc([N+](=O)[O-])c1 + [H] | 4.998
nitro: O=[N+]([O-])c1cccc([N+](=O)[O-])c1 | O=[N+]([O-])c1[c]ccc([N+](=O)[O-])c1 + [H] | 5.041

Deprotonation enthalpy

substituent: molecule, product, deprotonation enthalpy (eV)
nitro: O=[N+]([O-])CC(O)CCl, O=[N+]([O-])[CH-]C(O)CCl, 14.774
peroxycarboxy: O=C(CC(O)CCl)OO, O=C([CH-]C(O)CCl)OO, 15.027
formyl: O=CCC(O)CCl, O=C[CH-]C(O)CCl, 15.100
acetyl: CC(=O)CC(O)CCl, CC(=O)[CH-]C(O)CCl, 15.224
carboxy: O=C(O)CC(O)CCl, O=C(O)[CH-]C(O)CCl, 15.286
methylsulfonyl: CS(=O)(=O)CC(O)CCl, CS(=O)(=O)[CH-]C(O)CCl, 15.458
methoxycarbonyl: COC(=O)CC(O)CCl, COC(=O)[CH-]C(O)CCl, 15.528
carbamoyl: NC(=O)CC(O)CCl, NC(=O)[CH-]C(O)CCl, 15.609
cyano: N#CCC(O)CCl, N#C[CH-]C(O)CCl, 15.626